**Effects of one substituent, computed (gas phase, 298.15 K, from a machine-learned potential, ±0.6 kcal/mol)**

**Bond dissociation enthalpy**

| substituent | molecule | product | bond dissociation enthalpy (kcal/mol) |
| --- | --- | --- | --- |
| dimethylamino | CN(C)c1cc(=O)c2ccccc2o1 | CN(C)c1cc(=O)c2[c]cccc2o1 + [H] | 115.4 |
| methylsulfinyl | CS(=O)c1cc(=O)c2ccccc2o1 | CS(=O)c1cc(=O)c2[c]cccc2o1 + [H] | 115.6 |
| silyl | O=c1cc([SiH3])oc2ccccc12 | O=c1cc([SiH3])oc2ccc[c]c12 + [H] | 115.3 |
| cyclopropyl | O=c1cc(C2CC2)oc2ccccc12 | O=c1cc(C2CC2)oc2ccc[c]c12 + [H] | 115.4 |
| chloromethyl | O=c1cc(CCl)oc2ccccc12 | O=c1cc(CCl)oc2ccc[c]c12 + [H] | 115.4 |
| oxiranyl | O=c1cc(C2CO2)oc2ccccc12 | O=c1cc(C2CO2)oc2ccc[c]c12 + [H] | 115.4 |
| acetyl | CC(=O)c1cc(=O)c2ccccc2o1 | CC(=O)c1cc(=O)c2[c]cccc2o1 + [H] | 115.5 |
| tert-butyl | CC(C)(C)c1cc(=O)c2ccccc2o1 | CC(C)(C)c1cc(=O)c2[c]cccc2o1 + [H] | 115.3 |

| substituent | molecule | product | bond dissociation enthalpy (kcal/mol) |
| --- | --- | --- | --- |
| amino | CCCNC(=O)c1cccc(N)c1 | CCCNC(=O)c1c[c]cc(N)c1 + [H] | 112.6 |
| methylthio | CCCNC(=O)c1cccc(SC)c1 | CCCNC(=O)c1c[c]cc(SC)c1 + [H] | 112.7 |
| trifluoromethyl | CCCNC(=O)c1cccc(C(F)(F)F)c1 | CCCNC(=O)c1c[c]cc(C(F)(F)F)c1 + [H] | 113.4 |
| hydroxy | CCCNC(=O)c1cccc(O)c1 | CCCNC(=O)c1c[c]cc(O)c1 + [H] | 112.8 |
| aminomethyl | CCCNC(=O)c1cccc(CN)c1 | CCCNC(=O)c1c[c]cc(CN)c1 + [H] | 112.6 |
| fluoro | CCCNC(=O)c1cccc(F)c1 | CCCNC(=O)c1c[c]cc(F)c1 + [H] | 113.1 |
| carboxy | CCCNC(=O)c1cccc(C(=O)O)c1 | CCCNC(=O)c1c[c]cc(C(=O)O)c1 + [H] | 113.2 |
| methylsulfonyl | CCCNC(=O)c1cccc(S(C)(=O)=O)c1 | CCCNC(=O)c1c[c]cc(S(C)(=O)=O)c1 + [H] | 113.2 |

**Hydrolysis of the C(=O)-O bond with O**

| substituent | molecule | product | reaction enthalpy (kcal/mol) |
| --- | --- | --- | --- |
| carbamoyl | C#CCOC(=O)NCC(N)=O | C#CCO + NC(=O)CNC(=O)O | 2.6 |
| chloro | C#CCOC(=O)NCCl | C#CCO + O=C(O)NCCl | 2.6 |
| phenyl | C#CCOC(=O)NCc1ccccc1 | C#CCO + O=C(O)NCc1ccccc1 | 2.6 |
| mercapto | C#CCOC(=O)NCS | C#CCO + O=C(O)NCS | 2.5 |
| aminomethyl | C#CCOC(=O)NCCN | C#CCO + NCCNC(=O)O | 1.7 |
| hydroxymethyl | C#CCOC(=O)NCCO | C#CCO + O=C(O)NCCO | 2.5 |
| methyl | C#CCOC(=O)NCC | C#CCO + CCNC(=O)O | 2.5 |
| trifluoromethyl | C#CCOC(=O)NCC(F)(F)F | C#CCO + O=C(O)NCC(F)(F)F | 2.5 |